Fish of single atoms of F and Li, Li9F5, computed:

Start (Å):
Li (3.56, 0.79, 0.01); Li (1.76, 1.60, 0.07); Li (0.28, 2.48, -0.04); F (-1.12, 1.56, -0.12); Li (-2.47, 0.37, -0.01); F (-3.79, -0.82, 0.00); F (-5.14, -1.74, -0.12); Li (-5.13, 0.05, 0.09); F (-5.24, 1.79, -0.10); Li (-3.86, 0.78, 0.02); Li (-1.12, -1.62, -0.07); Li (0.27, -2.49, -0.01); Li (1.93, -1.63, -0.03); F (3.45, -0.77, -0.03)

Relaxed: Li9F5
Energy released: 437 kcal/mol, ±2%

Heated to 2200 K, 1.5 ps at each temperature: Li7F4 and Li2F


Ladder of single atoms of C, H and S, C6H6S4:

Start (Å):
C 0.05 -0.05 -0.07
H -0.03 2.78 -0.02
H -0.05 4.16 0.05
C 0.01 5.41 -0.11
C -0.12 7.02 0.04
H -0.02 8.30 -0.03
S 2.92 -0.07 -0.03
H 2.95 1.48 0.05
S 2.99 2.78 0.07
S 3.00 4.23 -0.01
H 2.96 5.57 -0.01
S 2.87 6.99 0.01
C 3.00 8.27 -0.03
C 1.45 1.52 -0.00
C 1.38 4.46 -0.01
H 1.37 7.01 0.03

Relaxed: C3H5S, C2HS2 and CS
Energy released: 959 kcal/mol, ±2%

Heated to 2200 K, 1.5 ps at each temperature: C5H6S3 and CS


Spider of single atoms of C, C39:

Start (Å):
C 1.73 -0.09 -0.01
C 0.90 1.28 -0.09
C -0.36 1.49 0.01
C -1.27 0.58 0.08
C -1.39 -0.67 0.06
C -0.30 -1.46 -0.05
C 0.94 -1.17 -0.05
C 2.81 1.24 0.77
C 3.93 1.64 1.25
C 4.95 2.09 0.11
C 5.76 2.36 -1.07
C 1.00 2.81 0.70
C 1.63 3.96 1.15
C 2.04 4.98 0.07
C 2.25 5.96 -1.00
C -1.17 2.77 0.84
C -1.70 3.94 1.24
C -2.09 4.85 0.21
C -2.55 5.83 -1.07
C -2.86 1.07 0.83
C -3.90 1.58 1.25
C -4.96 1.90 0.11
C -5.77 2.42 -1.08
C -2.70 -1.13 0.74
C -4.04 -1.67 1.33
C -4.95 -2.16 0.11
C -5.86 -2.42 -1.16
C -1.21 -2.77 0.73
C -1.66 -3.88 1.32
C -1.94 -4.97 0.06
C -2.29 -5.85 -1.14
C 1.24 -2.82 0.73
C 1.67 -3.96 1.30
C 2.10 -4.97 0.04
C 2.52 -5.78 -1.16
C 2.74 -1.08 0.78
C 4.07 -1.58 1.32
C 4.98 -2.01 -0.01
C 5.87 -2.38 -1.06

Relaxed: C39
Energy released: 1502 kcal/mol, ±2%

Relaxed positions (Å):
C 1.17 -0.05 0.29
C 0.65 1.27 0.29
C -0.72 1.61 0.21
C -1.83 0.66 0.13
C -1.81 -0.83 0.13
C -0.67 -1.75 0.14
C 0.68 -1.40 0.22
C 3.01 1.31 0.41
C 4.26 1.74 0.48
C 5.46 2.18 0.55
C 6.65 2.69 0.60
C 1.78 2.15 0.37
C 1.70 3.51 0.39
C 1.51 4.74 0.40
C 0.67 5.75 0.35
C -1.06 2.96 0.21
C -1.32 4.17 0.20
C -0.91 5.43 0.24
C -0.35 6.65 0.29
C -3.07 1.20 0.05
C -4.15 1.84 -0.03
C -5.28 2.49 -0.11
C -6.38 3.16 -0.20
C -3.03 -1.43 0.11
C -4.08 -2.12 0.09
C -5.17 -2.82 0.07
C -6.24 -3.54 0.05
C -0.96 -3.12 0.08
C -1.19 -4.33 0.02
C -0.72 -5.59 -0.01
C -0.15 -6.80 -0.02
C 1.85 -2.25 0.25
C 1.82 -3.60 0.20
C 1.67 -4.84 0.14
C 0.83 -5.85 0.06
C 2.54 -0.04 0.36
C 3.05 -1.40 0.34
C 4.34 -1.77 0.39
C 5.59 -2.06 0.43


Spiral of single atoms of C, C29:

Start (Å):
C -0.43 1.00 0.01
C -1.59 0.00 -0.01
C -1.16 -1.62 0.04
C 0.05 -2.36 -0.02
C 1.69 -2.04 0.07
C 2.91 -0.97 0.06
C 3.18 0.66 0.06
C 2.73 2.22 0.07
C 1.57 3.45 -0.03
C 0.07 3.96 0.01
C -1.53 3.84 0.00
C -3.03 3.10 -0.01
C -4.09 1.90 -0.13
C -4.70 0.49 0.08
C -4.68 -1.30 0.01
C -4.18 -2.83 0.13
C -3.12 -4.16 0.04
C -1.79 -5.11 0.04
C -0.17 -5.55 -0.04
C 1.36 -5.49 -0.02
C 2.86 -5.00 0.09
C 4.20 -4.04 -0.07
C 5.27 -2.92 -0.04
C 6.08 -1.35 0.04
C 6.29 0.27 0.01
C 6.25 1.87 0.02
C 5.67 3.42 -0.04
C 4.65 4.66 -0.02
C 3.58 6.16 0.10

Relaxed: C29
Energy released: 71.0 eV, ±2%

Relaxed positions (Å):
C (6.30, -2.07, 0.19); C (6.07, -0.87, 0.22); C (5.69, 0.43, 0.23); C (5.19, 1.55, 0.24); C (4.47, 2.69, 0.24); C (3.66, 3.61, 0.23); C (2.61, 4.45, 0.21); C (1.52, 5.02, 0.17); C (0.22, 5.37, 0.13); C (-1.00, 5.42, 0.08); C (-2.32, 5.13, 0.02); C (-3.41, 4.57, -0.04); C (-4.39, 3.65, -0.11); C (-5.02, 2.59, -0.16); C (-5.37, 1.29, -0.21); C (-5.35, 0.06, -0.24); C (-4.98, -1.24, -0.26); C (-4.36, -2.29, -0.26); C (-3.43, -3.27, -0.24); C (-2.42, -3.96, -0.22); C (-1.17, -4.48, -0.18); C (0.02, -4.75, -0.14); C (1.37, -4.83, -0.08); C (2.59, -4.74, -0.03); C (3.91, -4.46, 0.03); C (5.08, -4.10, 0.09); C (6.35, -3.48, 0.16); C (7.51, -4.18, 0.18); C (8.61, -4.84, 0.20)


Star of single atoms of H, H20:

Start (Å):
H (-0.46, 2.47, -0.05); H (-0.60, 1.50, -0.04); H (-0.86, 0.62, 0.02); H (-1.17, -0.36, 0.01); H (-1.49, -1.25, 0.08); H (-1.88, -2.15, 0.11); H (-0.86, -1.81, -0.07); H (-0.18, -1.36, -0.05); H (0.70, -0.90, 0.04); H (1.44, -0.13, -0.04); H (2.25, 0.22, 0.03); H (3.12, 0.92, 0.11); H (1.53, 0.98, -0.02); H (0.51, 1.16, -0.03); H (-1.51, 1.04, 0.04); H (-2.46, 1.04, -0.05); H (-2.21, 0.31, -0.01); H (0.90, -1.95, -0.00); H (1.77, -2.52, -0.04); H (1.44, -1.24, -0.08)

Relaxed: 10 H2 (hydrogen)
Energy released: 2297 kJ/mol, ±2%

Relaxed positions (Å):
H 0.19 5.34 -0.13
H -0.39 4.88 -0.02
H -1.62 2.15 0.27
H -3.09 -0.73 0.40
H -3.61 -1.26 0.32
H -2.41 -4.52 0.01
H -2.45 -3.78 0.10
H -0.37 -1.97 0.09
H 0.05 -1.38 -0.10
H 3.38 -1.22 -0.34
H 5.74 0.16 -0.04
H 6.41 -0.12 0.08
H 2.52 1.80 -0.17
H 2.56 2.54 -0.14
H -2.34 2.32 0.24
H -5.49 1.90 0.03
H -5.32 1.18 0.05
H 1.45 -4.34 -0.17
H 2.06 -4.75 -0.23
H 2.74 -1.60 -0.28


Table of single atoms of F and Li, Li11F11:

Start (Å):
F -3.54 -2.26 0.11
Li -1.76 -2.26 0.07
F -0.21 -2.38 -0.04
Li 1.43 -2.27 0.07
F 3.16 -2.15 -0.05
Li 3.40 -1.00 -0.01
F 3.50 0.65 -0.00
Li 3.54 2.29 0.10
F 1.72 2.34 0.10
Li 0.18 2.29 0.04
F -1.52 2.37 -0.12
Li -3.15 2.48 -0.14
F -3.42 0.91 0.01
Li -3.47 -0.59 0.09
F -3.44 -2.30 -1.60
Li -3.43 -2.24 -3.52
F -3.49 2.32 -1.79
Li -3.51 2.41 -3.42
F 3.31 -2.22 -1.79
Li 3.43 -2.25 -3.36
F 3.36 2.27 -1.67
Li 3.49 2.26 -3.45

Relaxed: Li11F11
Energy released: 20.6 eV, ±2%